Isomers of C10H19NS (computed, gas phase, 298.15 K, ±0.5 kcal/mol)

isomer: relative enthalpy (kcal/mol)
- C1CS[C@@H]2CCCNCC[C@@H]2C1: 4.0
- CN[C@@]12CCC[C@@H]1CCCCS2: 0.1
- CN(C)[C@@H]1CCC[C@H]2CC[C@]21S: 20.1
- C1CSC[C@@H]2CCNCC[C@@H]2C1: 5.0
- C1CC[C@@H]2NCSCCC[C@H]2C1: 0.0